# Geometry, calculated (gas phase, Å, at the energy minimum)

## C[C@H](Cc1ccccc1)C[C@@H]1CC[C@](C)(S)C[C@@H]1C(F)F, C18H26F2S

47
C[C@H](Cc1ccccc1)C[C@@H]1CC[C@](C)(S)C[C@@H]1C(F)F
H 1.4172 -1.3297 -6.4766
C 0.6008 -0.8710 -4.5457
C 1.9691 -3.1130 -3.6525
C 0.5141 -1.2289 -3.2021
H 1.9329 1.0803 -2.8187
C 0.1068 -0.1626 2.1835
C -0.2778 -0.4095 -2.2204
H 2.0576 1.9921 -1.3123
H 2.0559 0.2879 1.2831
H 1.3372 -0.3207 -0.8289
C 1.3622 -1.6218 -5.4373
H -3.3396 1.6934 2.4282
C 1.2084 -2.3601 -2.7669
H 0.5989 0.9847 3.9461
H 0.0660 0.0021 -4.8976
H -3.0144 0.7363 4.6998
C -1.4350 1.4520 3.4085
H -1.9796 2.3556 1.5345
C -2.1930 0.2249 1.3262
C 0.6093 0.3795 -1.2471
C -0.7497 -0.0647 0.9071
H -0.7381 2.8944 5.1790
H 2.4977 -3.9872 -3.2991
C 1.3640 1.4805 -1.9803
C 1.5508 -0.4717 1.8809
H 1.1522 -2.6500 -1.7245
H 0.3490 1.7467 0.3931
C -0.2311 0.9693 -0.1104
H -0.9396 -1.0715 -1.6571
H -2.5816 -0.6171 1.9036
H -1.3880 0.4740 5.3356
H -2.8179 0.3083 0.4352
F 1.6501 -1.6589 1.2157
C -1.9947 0.4668 4.4301
H 0.6656 2.2246 -2.3701
C 2.0488 -2.7448 -4.9927
H -0.7322 -1.0478 0.4321
C -2.3020 1.5078 2.1452
H -1.9987 -0.5517 4.0415
H 0.4406 1.9505 2.4922
H -1.0816 1.4907 -0.5623
H -0.2520 -1.0167 2.7654
S -1.4980 3.1436 4.1048
F 2.2558 -0.6196 3.0367
C 0.0107 1.1065 3.0353
H 2.6402 -3.3297 -5.6825
H -0.9172 0.2963 -2.7581

Rotational constants (GHz): 0.592, 0.125, 0.114

## CC(C)(C)c1ccc2ccc(N)cc2n1, C13H16N2

31
CC(C)(C)c1ccc2ccc(N)cc2n1
C 1.4474 -0.4771 1.0819
H -1.2566 -2.8007 1.2847
C 1.5278 0.8620 1.3649
H -1.8551 -2.2723 -0.2920
C -1.2985 2.0637 -0.7171
H -0.2767 5.0303 0.5644
H -2.3530 5.1333 -0.6100
C 0.4810 -2.5445 -1.6939
C -0.3567 1.2074 -0.1030
H -0.2496 -1.9305 -2.2160
N -0.4239 -0.1235 -0.3748
H 2.3508 -3.0144 0.2554
C 0.3021 -2.4112 -0.1789
H 0.3508 -3.5850 -1.9945
C -1.2748 3.4184 -0.4791
H 1.3651 3.5692 1.6682
H 1.4791 -2.2235 -1.9957
H 2.1400 -1.1696 1.5326
H 1.2309 -3.2467 1.6075
C 0.6225 3.1504 1.0016
C 0.4450 -0.9388 0.1928
H 2.2840 1.2423 2.0404
H 1.1805 -4.3295 0.2194
C 1.3310 -3.2932 0.5224
H -2.9912 3.8576 -1.4691
H -1.2391 -3.9223 -0.0821
C -0.2927 3.9617 0.3925
C -1.1033 -2.8791 0.2075
N -2.1522 4.2905 -1.1213
C 0.6161 1.7531 0.7707
H -2.0309 1.6220 -1.3796

Rotational constants (GHz): 1.408, 0.348, 0.297

## O=C(Br)CCl, C2H2BrClO

7
O=C(Br)CCl
C -0.5337 0.3646 0.0897
Br 2.1227 -0.0694 0.9855
C 0.6375 -0.5367 -0.2072
H -0.2222 1.3946 -0.0623
O 0.7287 -1.3997 -1.0012
Cl -1.9214 0.0124 -0.9364
H -0.8116 0.2340 1.1319

Rotational constants (GHz): 8.437, 0.978, 0.881

## F[C@H](CCl)C(F)(F)F, C3H3ClF4

11
F[C@H](CCl)C(F)(F)F
C -0.3266 0.2469 0.4189
F -0.1291 0.5291 -1.9214
Cl 1.6404 -0.0346 2.2376
H -0.9726 -0.2544 1.1394
F -0.4125 1.5995 0.6176
H 1.1928 -1.2581 0.2852
F -2.1151 0.3950 -1.1011
C -0.8688 -0.0434 -0.9735
C 1.1050 -0.2107 0.5566
F -0.8683 -1.3630 -1.1909
H 1.7547 0.3937 -0.0684

Rotational constants (GHz): 3.297, 0.940, 0.858

## CN(C)c1ccc(C(C)(C)C)nn1, C10H17N3

30
CN(C)c1ccc(C(C)(C)C)nn1
H 2.0886 -1.2501 1.1852
C -0.0832 -1.4456 1.0749
C 1.1657 -0.8408 0.8062
H 1.7635 -2.7724 2.6103
H 2.0888 0.7945 -0.1945
N -0.1958 -2.5504 1.8868
H -1.4605 -3.9673 2.7066
C 0.7287 1.8453 -2.5494
N -1.2151 -0.9592 0.5635
H 0.3644 1.0023 -3.1368
H -2.2786 -2.5647 1.9911
C -1.4601 -3.2656 1.8760
C -1.5606 2.3499 -1.7133
H -0.1835 3.3888 0.4073
C -0.1278 2.0398 -1.2935
H -2.2012 2.5003 -0.8470
H 0.4027 4.1259 -1.0889
C 1.1615 0.2906 0.0399
H 1.7749 1.6625 -2.3023
H -1.6150 -3.8141 0.9412
H -1.9853 1.5357 -2.2967
C 0.4215 3.2188 -0.4833
C 0.9855 -3.3538 2.1190
C -0.0650 0.7815 -0.4447
H 0.6840 2.7406 -3.1706
H 0.7186 -4.1704 2.7838
N -1.1986 0.1511 -0.1809
H 1.3959 -3.7793 1.1961
H -1.5654 3.2580 -2.3181
H 1.4515 3.0480 -0.1681

Rotational constants (GHz): 2.030, 0.418, 0.377

## C=Cc1ncnnc1[C@H](Cl)Oc1cc(C(F)F)n[nH]1, C10H8ClF2N5O

27
C=Cc1ncnnc1[C@H](Cl)Oc1cc(C(F)F)n[nH]1
C -1.2406 -4.3145 0.7891
H 1.8735 1.0597 -2.1234
F 1.6076 5.1770 1.0812
C -1.4907 -2.3409 -0.2847
C -0.3545 -0.3362 0.8757
C 2.0651 3.0733 0.1712
O 0.3009 0.0585 -0.2936
H 0.2811 -0.2020 1.7475
H 0.6941 2.2275 1.7332
H -1.4361 -5.3764 0.8354
H -3.0191 -3.1546 -2.3367
N -0.5204 -3.8202 1.7920
C -2.7815 -2.1012 -2.3555
N -1.7375 -3.6476 -0.2505
N 2.4252 2.7151 -1.0511
Cl -1.8209 0.6630 1.1641
C -2.0268 -1.5525 -1.3993
H -1.7943 -0.4994 -1.4176
H -3.1687 -1.4984 -3.1628
C 1.1652 2.1633 0.7707
F 3.3057 4.0750 1.8810
N 1.7620 1.5614 -1.2620
H 3.2733 4.8340 0.0344
C -0.7266 -1.7841 0.7616
C 1.0091 1.2072 -0.2012
C 2.6147 4.3305 0.7382
N -0.2598 -2.5177 1.7631

Rotational constants (GHz): 0.759, 0.156, 0.150